Reaction thermochemistry, computed (isolated molecules, 298.15 K, machine-learned potential, ±2 kJ/mol)

reaction,type,heat of reaction (kJ/mol)
ClC1CCC1 = C1=CCC1 + Cl,loss of hydrogen chloride,85.7
ClC1CCC1 + ClCl = ClC1CCC1Cl + Cl,chlorination of a saturated carbon,-129.5
CC1(N)NC1Cl + O = CC1(N)NC1O + Cl,exchange of chlorine for hydroxyl,2.0
CC1(N)NC1Cl + ClCl = NC1(CCl)NC1Cl + Cl,chlorination of a saturated carbon,-116.8